Bond strengths, calculated (gas phase, 298.15 K, machine-learned potential, ±0.4 kcal/mol):

CC(O)CC(C)(C)C:

bond: radicals formed; bond dissociation enthalpy (kcal/mol)
C-C: C[CH]O + [CH2]C(C)(C)C; 84.5
C-C: [CH2]C(C)O + tert-butyl radical, C[C](C)C; 85.1
C-C: methyl radical, [CH3] + CC(C)(C)C[CH]O; 85.2
C-C: C[C](C)CC(C)O + methyl radical, [CH3]; 85.3
C-H: C[C](O)CC(C)(C)C + hydrogen atom, [H]; 92.9
C-O: C[CH]CC(C)(C)C + hydroxyl radical, [OH]; 93.7
C-H: CC(O)[CH]C(C)(C)C + hydrogen atom, [H]; 98.6
C-H: [CH2]C(C)(C)CC(C)O + hydrogen atom, [H]; 101.7
C-H: [CH2]C(O)CC(C)(C)C + hydrogen atom, [H]; 101.9
O-H: CC([O])CC(C)(C)C + hydrogen atom, [H]; 104.6

CC(O)CC(F)F:

C-C: methyl radical, [CH3] + O[CH]CC(F)F; 86.9
C-C: C[CH]O + [CH2]C(F)F; 89.4
C-H: C[C](O)CC(F)F + hydrogen atom, [H]; 94.5
C-O: C[CH]CC(F)F + hydroxyl radical, [OH]; 96.2
C-C: [CH2]C(C)O + F[CH]F; 97.0
C-H: CC(O)C[C](F)F + hydrogen atom, [H]; 101.8
C-H: [CH2]C(O)CC(F)F + hydrogen atom, [H]; 102.5
C-H: CC(O)[CH]C(F)F + hydrogen atom, [H]; 102.8
O-H: CC([O])CC(F)F + hydrogen atom, [H]; 107.1
C-F: CC(O)C[CH]F + fluorine atom, [F]; 121.7

CC(O)CC(N)=O:

C-C: C[CH]O + [CH2]C(N)=O; 86.4
C-C: methyl radical, [CH3] + NC(=O)C[CH]O; 86.5
C-C: [CH2]C(C)O + N[C]=O; 91.0
C-H: C[C](O)CC(N)=O + hydrogen atom, [H]; 93.1
C-H: CC(O)[CH]C(N)=O + hydrogen atom, [H]; 96.7
C-O: C[CH]CC(N)=O + hydroxyl radical, [OH]; 98.5
C-N: CC(O)C[C]=O + amino radical, [NH2]; 100.3
C-H: [CH2]C(O)CC(N)=O + hydrogen atom, [H]; 102.8
O-H: CC([O])CC(N)=O + hydrogen atom, [H]; 108.5
N-H: CC(O)CC([NH])=O + hydrogen atom, [H]; 113.3